Calculated tautomeric equilibria (isolated molecules, 298.15 K, ±0.3 to 0.9 kcal/mol)

tautomer A: tautomer B | ΔH (A to B) (kcal/mol) | ΔG (A to B) (kcal/mol)
COC(=O)CC1(CO)CCCCS1: COC(O)=CC1(CO)CCCCS1 | 23.3 | 23.5
COC(O)(CCCO)CC(=O)O: COC(O)(C=C(O)O)CCCO | 20.3 | 19.9
O=C(Cc1ccccc1)Cc1ccco1: OC(=Cc1ccco1)Cc1ccccc1 | 3.7 | 4.1
O=C(Cc1ccccc1)Cc1ccco1: OC(=Cc1ccccc1)Cc1ccco1 | 7.9 | 8.1
CC(=O)CC(=O)C(=O)Cc1ccc(C#N)cc1: CC(O)=CC(=O)C(O)=Cc1ccc(C#N)cc1 | -4.8 | -3.3
CC(=O)CC(=O)C(=O)Cc1ccc(C#N)cc1: C=C(O)CC(=O)C(O)=Cc1ccc(C#N)cc1 | 10.5 | 11.9
CC(=O)CC(=O)C(=O)Cc1ccc(C#N)cc1: C=C(O)C=C(O)C(=O)Cc1ccc(C#N)cc1 | 10.0 | 11.4
CC(=O)CC(=O)C(=O)Cc1ccc(C#N)cc1: C=C(O)CC(=O)C(=O)Cc1ccc(C#N)cc1 | 12.2 | 13.2
OCc1ccc2ccc(O)nc2c1: O=c1ccc2ccc(CO)cc2[nH]1 | -2.5 | -2.8
OCc1ccc2ccc(O)nc2c1: O=C1CC=c2ccc(CO)cc2=N1 | 34.5 | 33.6
COCNC(=O)NCBr: COCNC(O)=NCBr | 14.1 | 14.4
COCNC(=O)NCBr: COCN=C(O)NCBr | 13.1 | 13.6
COC(=O)C(O)C=O: COC(O)=C(O)C=O | 9.7 | 9.8
COC(=O)C(O)C=O: COC(=O)C(O)=CO | -2.9 | -2.7
COC(=O)C(O)C=O: COC(=O)C(=O)CO | 0.3 | 0.0
COC(=O)C(O)C=O: COC(O)C(=O)C=O | 18.0 | 17.4
NS(=O)(=O)C(Cl)=CC1CCNC1NC(=O)c1cc[nH]n1: NS(=O)(=O)C(Cl)=CC1CCNC1N=C(O)c1ccn[nH]1 | 12.5 | 13.1
NS(=O)(=O)C(Cl)=CC1CCNC1NC(=O)c1cc[nH]n1: NS(=O)(=O)C(Cl)=CC1CCNC1N=C(O)C1C=CN=N1 | 46.8 | 45.7
NS(=O)(=O)C(Cl)=CC1CCNC1NC(=O)c1cc[nH]n1: NS(=O)(=O)C(Cl)=CC1CCNC1NC(O)=C1C=CN=N1 | 30.2 | 30.3
NS(=O)(=O)C(Cl)=CC1CCNC1NC(=O)c1cc[nH]n1: NS(=O)(=O)C(Cl)=CC1CCNC1N=C(O)c1cc[nH]n1 | 16.9 | 17.5
CC(=O)OC1CC(CO)OC1=O: CC(=O)OC1=C(O)OC(CO)C1 | 23.9 | 23.3
CC(=O)OC1CC(CO)OC1=O: C=C(O)OC1=C(O)OC(CO)C1 | 53.0 | 53.2
CC(=O)OC1CC(CO)OC1=O: C=C(O)OC1CC(CO)OC1=O | 24.9 | 25.3
CC=CC(=O)CN: CC=CC(O)C=N | 9.7 | 10.6
CC=CC(=O)CN: CC=CC(O)=CN | 5.1 | 6.1
CC=CC(=O)CN: C=CCC(=O)CN | 4.4 | 4.5
CC=CC(=O)CN: C=CC=C(O)CN | 7.9 | 9.3
NC(CCO)C(=O)NCB(O)O: NC(=CCO)C(O)NCB(O)O | 28.9 | 28.4
NC(CCO)C(=O)NCB(O)O: N=C(CCO)C(O)NCB(O)O | 27.5 | 27.1
NC(CCO)C(=O)NCB(O)O: NC(CCO)C(O)=NCB(O)O | 14.5 | 14.1
NC(CCO)C(=O)NCB(O)O: NC(CCO)=C(O)NCB(O)O | 28.8 | 28.2
C#CCC(=O)N(C)Cc1ccccc1: C#CC=C(O)N(C)Cc1ccccc1 | 13.8 | 14.3